Interaction energies (computed, isolated molecules, molecules kept rigid in the shapes that they have in contact, zero with the same shapes far apart, ±0.4 kJ/mol):

NC(=O)C1C=C1 and CNC, O···H:

| distance (Å) | energy (kJ/mol) |
| --- | --- |
| 1.72 | -10.2 |
| 1.92 | -20.8 |
| 2.12 | -23.1 |
| 2.32 | -21.9 |
| 2.52 | -19.2 |
| 2.82 | -14.9 |
| 3.12 | -11.3 |
| 3.62 | -7.0 |
| 4.12 | -4.5 |
| 5.12 | -2.1 |
| 6.12 | -1.1 |
| 8.12 | -0.5 |

CC[N+](=O)[O-] and CNC, N···N:

| distance (Å) | energy (kJ/mol) |
| --- | --- |
| 2.60 | -12.9 |
| 2.80 | -23.9 |
| 3.00 | -26.5 |
| 3.20 | -25.1 |
| 3.40 | -22.2 |
| 3.70 | -17.4 |
| 4.00 | -13.2 |
| 4.50 | -8.2 |
| 5.00 | -5.2 |
| 6.00 | -2.3 |
| 7.00 | -1.3 |
| 9.00 | -0.5 |

OCN=C=S and COC=O, S···C:

| distance (Å) | energy (kJ/mol) |
| --- | --- |
| 3.47 | -13.3 |
| 3.67 | -18.5 |
| 3.87 | -19.8 |
| 4.07 | -19.0 |
| 4.27 | -17.2 |
| 4.57 | -13.9 |
| 4.87 | -10.8 |
| 5.37 | -6.7 |
| 5.87 | -4.0 |
| 6.87 | -1.3 |
| 7.87 | -0.4 |
| 9.87 | 0.0 |

c1cc[nH+]cc1 and CC(C)=O, H···O:

| distance (Å) | energy (kJ/mol) |
| --- | --- |
| 1.26 | -47.0 |
| 1.46 | -85.7 |
| 1.66 | -93.9 |
| 1.86 | -89.4 |
| 2.06 | -80.6 |
| 2.36 | -66.4 |
| 2.66 | -54.4 |
| 3.16 | -40.1 |
| 3.66 | -30.8 |
| 4.66 | -20.0 |
| 5.66 | -14.0 |
| 7.66 | -8.1 |

C=C(C)CC=S and Nc1ccccc1, S···H:

| distance (Å) | energy (kJ/mol) |
| --- | --- |
| 2.42 | -17.3 |
| 2.62 | -26.6 |
| 2.82 | -28.8 |
| 3.02 | -27.5 |
| 3.22 | -24.7 |
| 3.52 | -19.9 |
| 3.82 | -15.5 |
| 4.32 | -10.1 |
| 4.82 | -6.5 |
| 5.82 | -3.0 |
| 6.82 | -1.7 |
| 8.82 | -0.6 |

FC(F)F and CSSC, C···S:

| distance (Å) | energy (kJ/mol) |
| --- | --- |
| 3.36 | -6.6 |
| 3.56 | -11.0 |
| 3.76 | -12.0 |
| 3.96 | -11.4 |
| 4.16 | -10.1 |
| 4.46 | -8.0 |
| 4.76 | -6.1 |
| 5.26 | -3.8 |
| 5.76 | -2.4 |
| 6.76 | -1.0 |
| 7.76 | -0.5 |
| 9.76 | -0.2 |